Computed bond lengths and angles of N#Cc1ccc(/C=C\c2ccccc2)cc1 (gas phase, atoms numbered as in the SMILES, hydrogens last)

| bond | length (Å) |
| --- | --- |
| N1#C2 | 1.158 |
| C2-C3 | 1.434 |
| C3:C4 | 1.397 |
| C4:C5 | 1.384 |
| C5:C6 | 1.399 |
| C6-C7 | 1.472 |
| C7=C8 | 1.343 |
| C8-C9 | 1.473 |
| C9:C10 | 1.398 |
| C10:C11 | 1.388 |
| C11:C12 | 1.392 |
| C12:C13 | 1.390 |
| C13:C14 | 1.390 |
| C6:C15 | 1.398 |
| C15:C16 | 1.387 |
| C16:C3 | 1.395 |
| C14:C9 | 1.397 |

| angle | value (degrees) |
| --- | --- |
| N1-C2-C3 | 179.6 |
| C2-C3-C4 | 119.9 |
| C2-C3-C16 | 120.1 |
| C4-C3-C16 | 120.0 |
| C3-C4-C5 | 119.9 |
| C4-C5-C6 | 120.8 |
| C5-C6-C7 | 122.1 |
| C5-C6-C15 | 118.6 |
| C7-C6-C15 | 119.3 |
| C6-C7-C8 | 127.8 |
| C7-C8-C9 | 127.9 |
| C8-C9-C10 | 121.9 |
| C8-C9-C14 | 119.4 |
| C10-C9-C14 | 118.7 |